Computed isomers (isolated molecules, 298.15 K):

**C12H13F3O3 (±0.03 eV)**

| isomer | enthalpy above the lowest of these (eV) |
| --- | --- |
| CC(=O)CC(O)(O)Cc1ccc(C(F)(F)F)cc1 | 0.000 |
| CC(=O)O[C@@H](COC(F)(F)F)c1ccc(C)cc1 | 0.079 |
| CC(=O)O[C@@H](CCO)c1ccc(C(F)(F)F)cc1 | 0.114 |
| CO[C@@H](Cc1ccc(C(F)(F)F)cc1)OC(C)=O | 0.346 |
| COc1ccc([C@@H](CC(F)(F)F)OC(C)=O)cc1 | 0.422 |
| O=C(CCCO)[C@@H](O)c1ccc(C(F)(F)F)cc1 | 0.666 |
| O[C@H](C[C@H]1CO1)[C@@H](O)c1ccc(C(F)(F)F)cc1 | 1.691 |
| O[C@@H]([C@H](O)Cc1ccc(C(F)(F)F)cc1)[C@@H]1CO1 | 1.695 |

**C7H11NO3S (±0.01 eV)**

| isomer | enthalpy above the lowest of these (eV) |
| --- | --- |
| CC(=O)O[C@@H](CCC#N)[S@@](C)=O | 0.000 |
| CC(=O)O[C@@H](CCC#N)[S@](C)=O | 0.032 |

**C17H30N2O2S (±0.014 eV)**

| isomer | enthalpy above the lowest of these (eV) |
| --- | --- |
| COC1(OC[C@@]23CCC[C@@H]4NCCC[C@@]42NCSCC3)CC1 | 0.000 |
| COC1(OC[C@@]23CCC[C@@H]4NCCC[C@]42NCSCC3)CC1 | 0.005 |
| COC1(OC[C@@]23CCC[C@H]4NCCC[C@]42NCSCC3)CC1 | 0.157 |
| COC1(OC[C@@]23CCC[C@H]4NCCC[C@@]42NCSCC3)CC1 | 0.318 |

**C7H12O5 (±0.02 eV)**

| isomer | enthalpy above the lowest of these (eV) |
| --- | --- |
| COC(=O)C[C@@H](CO)CC(=O)O | 0.000 |
| COC(=O)C[C@@H](O)COC(C)=O | 0.222 |
| COC(=O)[C@@H](O)[C@H](O)C[C@H]1CO1 | 1.913 |
| COC(=O)C[C@@](O)(OC)[C@@H]1CO1 | 2.004 |

**C10H8N4O4S (±0.04 eV)**

| isomer | enthalpy above the lowest of these (eV) |
| --- | --- |
| COc1nc(C(=O)Nc2ncns2)ccc1C(=O)O | 0.000 |
| O=[N+]([O-])c1ccccc1S(=O)(=O)Nc1ccncn1 | 4.177 |

**C13H17NO (±0.011 eV)**

| isomer | enthalpy above the lowest of these (eV) |
| --- | --- |
| N[C@@H]1C[C@H](Cc2ccccc2)CCC1=O | 0.000 |
| N[C@@H]1C[C@@H](Cc2ccccc2)CCC1=O | 0.058 |